**Enthalpies of homolysis of Cc1nc(C(F)(F)F)c[nH]1, calculated (isolated molecules, 298.15 K, ±2 kJ/mol)**

| bond | radicals formed | enthalpy of homolysis (kJ/mol) |
| --- | --- | --- |
| C-C | [CH3] + FC(F)(F)c1c[nH][c]n1 | 466 |
| C-C | Cc1n[c]c[nH]1 + F[C](F)F | 486 |
| C-F | Cc1nc([C](F)F)c[nH]1 + [F] | 510 |
| C-H | [CH2]c1nc(C(F)(F)F)c[nH]1 + [H] | 381 |
| C-H | Cc1nc(C(F)(F)F)[c][nH]1 + [H] | 509 |
| N-H | CC1=NC(C(F)(F)F)=C[N]1 + [H] | 407 |